# Bonds broken and formed (computed, gas phase, 298.15 K, bond dissociation enthalpies in kcal/mol, ±0.6 kcal/mol)

C=CC(OC=N)c1ccc(C#N)cc1 + chloromethane, CCl → C=CC(C)OC=N + N#Cc1ccc(Cl)cc1: ΔH -0.5 kcal/mol
  broken: C-C in C=CC(OC=N)c1ccc(C#N)cc1 87.2, C-Cl in chloromethane, CCl 83.6
  formed: C-C in C=CC(C)OC=N 74.7, C-Cl in N#Cc1ccc(Cl)cc1 96.6

OOc1ccc(C2CC2)cc1 + chlorine, ClCl → OOc1ccc(Cl)cc1 + chlorocyclopropane, ClC1CC1: ΔH -18.3 kcal/mol
  broken: C-C in OOc1ccc(C2CC2)cc1 113.0, Cl-Cl in chlorine, ClCl 57.8
  formed: C-Cl in OOc1ccc(Cl)cc1 97.4, C-Cl in chlorocyclopropane, ClC1CC1 91.7